A relaxed molecule, calculated positions (Å). Atoms in no particular order

atom  x (Å)   y (Å)   z (Å)
H1    1.456   -1.142  -2.746
H2    2.404   0.059   0.000
C3    -1.268  -2.966  1.823
H4    1.323   2.334   1.730
C5    -0.269  -0.787  1.850
H6    1.195   2.368   -3.531
Si7   0.612   0.901   -1.617
C8    -1.751  -1.573  3.559
C9    0.576   0.219   1.258
H10   -1.036  2.509   -0.691
C11   -1.090  1.593   -1.279
C12   0.479   -0.674  -2.617
C13   1.417   0.528   0.028
N14   -1.921  -2.763  2.968
H15   -2.288  -1.425  4.486
H16   -0.177  -1.396  -2.127
H17   -1.415  -3.931  1.357
H18   0.072   -0.477  -3.610
H19   0.068   -2.237  0.297
C20   -0.440  -2.022  1.226
H21   -1.607  1.823   -2.212
C22   1.134   1.387   1.260
H23   -0.849  0.376   3.571
H24   2.648   1.762   -2.742
H25   1.733   3.079   -2.009
C26   1.642   2.143   -2.561
C27   -0.947  -0.565  3.051
H28   -1.700  0.878   -0.725

SMILES: C[Si](C)(C)[C@H]1C=C1c1ccncc1